## Torsional profiles, calculated (gas phase, the rest relaxed at each angle, atoms numbered as in the SMILES, hydrogens last, ±0.4 kJ/mol)

### C/C=C/C(C)=O

C2-C3-C4-C5 angle (degrees)	energy (kJ/mol)
-120	16.5
-60	16.3
0	0.0
60	16.3
120	16.5
180	1.9

### O=C1OCC[C@@H]1c1ccc(F)cc1

C5-C6-C7-C8 angle (degrees)	energy (kJ/mol)
-120	0.4
-60	3.4
0	1.1
60	0.4
120	3.4
180	1.1